Enthalpies of isomers of C11H8N2O4, computed (gas phase, 298.15 K, machine-learned potential, ±0.7 kcal/mol)

isomer,enthalpy above the lowest of these (kcal/mol)
N#CCC(=O)C(=O)Cc1ccc([N+](=O)[O-])cc1,46.1
N#Cc1ccc(CC(=O)O/N=C/C(=O)O)cc1,0.0